Geometry, calculated (gas phase, Å, at the energy minimum)

21
C7H9NO4
O 0.57 -1.16 2.38
C -0.43 0.45 0.94
O 1.94 -0.05 -3.46
O 3.55 -0.43 -1.95
H 4.04 -0.51 -2.78
H 1.86 -0.16 -0.16
N -0.84 -1.94 0.79
H -0.24 0.42 -2.35
H -0.72 -2.89 1.08
H -1.29 1.05 2.85
C -2.63 1.59 1.32
C -0.17 -0.97 1.44
C 1.42 -0.01 -1.13
C 2.28 -0.15 -2.31
H -2.85 1.61 0.26
H -3.36 2.02 2.00
C -1.50 1.07 1.79
C 0.13 0.30 -1.34
O -0.83 0.49 -0.42
H 0.50 1.00 1.07
H -1.42 -1.73 0.00
SMILES: C=C[C@H](O/C=C/C(=O)O)C(N)=O